**Calculated conformers (isolated molecules, atoms numbered as in the SMILES, hydrogens last, ±0.004 eV)**

O=C(/C=C/[C@@H](O)Cl)c1ccccc1

conformer  shape                                                                    energy above the lowest (eV)
1          O1-C2-C3-C4 7°; C3-C4-C5-O6 1°; C4-C5-O6-H17 -180°; O1-C2-C8-C9 -166°    0.000
2          O1-C2-C3-C4 -148°; C3-C4-C5-O6 4°; C4-C5-O6-H17 -177°; O1-C2-C8-C9 27°   0.030
3          O1-C2-C3-C4 12°; C3-C4-C5-O6 123°; C4-C5-O6-H17 53°; O1-C2-C8-C9 15°     0.034
4          O1-C2-C3-C4 8°; C3-C4-C5-O6 120°; C4-C5-O6-H17 53°; O1-C2-C8-C9 11°      0.035
5          O1-C2-C3-C4 150°; C3-C4-C5-O6 129°; C4-C5-O6-H17 180°; O1-C2-C8-C9 149°  0.038

O=C(/C=C\[C@@H](O)Cl)c1ccccc1

conformer  shape                                                                                                   energy above the lowest (eV)
1          O1-C2-C3-C4 -16°; C3-C4-C5-O6 -18°; C4-C5-O6-H17 44°; O1-C2-C8-C9 162°; hydrogen bond O6-H···O1 1.70 Å  0.000
2          O1-C2-C3-C4 19°; C3-C4-C5-O6 -44°; C4-C5-O6-H17 47°; O1-C2-C8-C9 -159°; hydrogen bond O6-H···O1 1.70 Å  0.003
3          O1-C2-C3-C4 23°; C3-C4-C5-O6 138°; C4-C5-O6-H17 -178°; O1-C2-C8-C9 17°                                  0.086
4          O1-C2-C3-C4 -26°; C3-C4-C5-O6 81°; C4-C5-O6-H17 -73°; O1-C2-C8-C9 165°; hydrogen bond O6-H···O1 2.02 Å  0.097
5          O1-C2-C3-C4 -19°; C3-C4-C5-O6 137°; C4-C5-O6-H17 -175°; O1-C2-C8-C9 164°                                0.098

O=C(/C=C/[C@@H](O)F)C(F)(F)F

conformer  shape                                                                     energy above the lowest (eV)
1          O1-C2-C3-C4 -4°; C3-C4-C5-O6 9°; C4-C5-O6-H15 -172°; O1-C2-C8-F9 -120°    0.000
2          O1-C2-C3-C4 2°; C3-C4-C5-O6 -125°; C4-C5-O6-H15 -169°; O1-C2-C8-F9 -122°  0.006
3          O1-C2-C3-C4 178°; C3-C4-C5-O6 10°; C4-C5-O6-H15 -171°; O1-C2-C8-F9 -121°  0.022
4          O1-C2-C3-C4 -2°; C3-C4-C5-O6 127°; C4-C5-O6-H15 -173°; O1-C2-C8-F9 -122°  0.026

15
O=C(/C=C/[C@@H](O)F)C(F)(F)F conformer 1, 0.000 eV
O 0.8713 2.3087 0.2673
C 0.1390 1.4593 0.7063
C -0.0131 0.0929 0.1626
C 0.6429 -0.2525 -0.9450
C 0.5516 -1.6042 -1.5711
O -0.4373 -2.3427 -0.9670
F 0.2609 -1.4307 -2.9163
C -0.7344 1.7649 1.9393
F -0.4336 0.9146 2.9276
F -2.0251 1.5936 1.6372
F -0.5631 2.9958 2.3767
H -0.6658 -0.6029 0.6692
H 1.2855 0.4617 -1.4433
H 1.5170 -2.1157 -1.5468
H -0.3958 -3.2429 -1.2967

15
O=C(/C=C/[C@@H](O)F)C(F)(F)F conformer 2, 0.006 eV
O -2.3052 0.0750 0.7611
C -1.4073 -0.6742 0.4735
C -0.0891 -0.2694 -0.0595
C 0.1904 1.0245 -0.2114
C 1.4903 1.5297 -0.7438
O 2.0189 2.4042 0.1809
F 2.3613 0.4793 -0.9559
C -1.5916 -2.1943 0.6532
F -0.6533 -2.6717 1.4770
F -1.4462 -2.8094 -0.5260
F -2.7766 -2.4970 1.1427
H 0.6306 -1.0352 -0.3084
H -0.5436 1.7753 0.0519
H 1.3561 2.0029 -1.7201
H 2.7653 2.8602 -0.2152

15
O=C(/C=C/[C@@H](O)F)C(F)(F)F conformer 3, 0.022 eV
O -1.9230 -0.7326 2.0445
C -0.8901 -0.6632 1.4258
C -0.7689 0.0896 0.1670
C 0.3559 0.2309 -0.5373
C 0.4184 1.0077 -1.8134
O -0.7473 1.7078 -2.0035
F 1.4907 1.8827 -1.7228
C 0.3502 -1.4058 1.9775
F 1.3522 -0.5511 2.2101
F 0.0692 -2.0306 3.1029
F 0.7862 -2.3108 1.0923
H -1.6883 0.5504 -0.1649
H 1.2941 -0.2100 -0.2311
H 0.6468 0.3548 -2.6594
H -0.7462 2.0801 -2.8877

15
O=C(/C=C/[C@@H](O)F)C(F)(F)F conformer 4, 0.026 eV
O -0.3493 -1.9001 1.4784
C -0.4902 -0.7080 1.3923
C -0.1784 0.1060 0.1973
C 0.3382 -0.4675 -0.8895
C 0.6616 0.3014 -2.1247
O 1.9686 0.0378 -2.4638
F -0.1790 -0.1348 -3.1375
C -1.0328 0.0902 2.5943
F -2.1398 0.7517 2.2380
F -0.1275 0.9972 2.9789
F -1.3160 -0.6853 3.6198
H -0.3794 1.1682 0.2374
H 0.5372 -1.5316 -0.9136
H 0.4652 1.3690 -2.0116
H 2.2216 0.6056 -3.1957